Enthalpies of isomers (computed, isolated molecules, 298.15 K)

**C9H18FN (±0.009 eV)**

isomer: ΔH relative to the lowest isomer listed (eV)
- CC(C)(F)[C@@H]1CCC[C@H]1CN: 0.000
- CC(C)(F)[C@@H]1CCC[C@@H]1CN: 0.124

**C10H20 (±0.009 eV)**

- CC(C)C/C=C/C(C)(C)C: 0.000
- CC(C)C/C=C\C(C)(C)C: 0.173

**C13H18 (±0.01 eV)**

- CC(C)(C)[C@@H]1C[C@H]1c1ccccc1: 0.000
- CC(C)(C)[C@@H]1C[C@@H]1c1ccccc1: 0.129

**C14H20O2Si (±0.012 eV)**

- C=C[C@@H](O/C=C\Oc1ccccc1)[Si](C)(C)C: 0.000
- C=C[C@@H](O/C=C/Oc1ccccc1)[Si](C)(C)C: 0.034

**C16H29FN2OS (±0.04 eV)**

- CC(C)[C@@H]1N[C@@H](F)C[C@@H]1S[C@H]1CC[C@@H]2[C@@H](COC[C@H]2N)C1: 0.000
- CC(C)CN(C)[C@@H]1CCCN[C@@]2(F)S[C@H]3CCO[C@H]3[C@@]12C: 0.744

**C5H8F3NO2 (±0.009 eV)**

- CO/C(CC(F)(F)F)=N/CO: 0.000
- CO/C(CC(F)(F)F)=N\CO: 0.201